# Reaction thermochemistry (calculated, gas phase, 298.15 K, machine-learned potential, ±0.6 kcal/mol)

reaction: type, heat of reaction (kcal/mol), ΔG (kcal/mol)
- CC(C)COCC(C)C + C -> CC(C)C + COCC(C)C: exchange of groups with methane, 5.9, 4.4
- CC(C)COCC(C)C + ClCl -> CC(C)COC(Cl)C(C)C + Cl: chlorination of a saturated carbon, -34.9, -34.0
- CC(C)COCC(C)C + C -> CCC + CCOCC(C)C: exchange of groups with methane, 4.5, 2.5
- CC(C)COCC(C)C + ClCl -> CC(C)COCC(C)(C)Cl + Cl: chlorination of a saturated carbon, -33.5, -32.4
- CS(=O)C1C2CC21 + [H][H] -> CS(=O)CC1CC1: opening of the four-membered ring with hydrogen, -47.1, -39.1
- CS(=O)C1C2CC21 + [H][H] -> CC1CC1S(C)=O: opening of the three-membered ring with hydrogen, -49.8, -41.5
- CS(=O)C1C2CC21 + ClCl -> CS(=O)C1C2C(Cl)C21 + Cl: chlorination of a saturated carbon, -30.2, -29.6
- CS(=O)C1C2CC21 + ClCl -> CS(=O)C1C2CC21Cl + Cl: chlorination of a saturated carbon, -25.9, -25.6
- CS(=O)C1C2CC21 + [H][H] -> CS(=O)C1CCC1: opening of the three-membered ring with hydrogen, -50.7, -41.8